Calculated reaction enthalpies from bond strengths (isolated molecules, 298.15 K, bond dissociation enthalpies in kJ/mol, machine-learned potential, ±2 kJ/mol):

CSC(C)CCC(C)(C)C + chloromethane (CCl) → CCCC(C)(C)C + CSC(C)Cl; broken C-C in CSC(C)CCC(C)(C)C 339.3, C-Cl in chloromethane (CCl) 349.7; formed C-C in CCCC(C)(C)C 371.0, C-Cl in CSC(C)Cl 326.6; ΔH 689.0 - 697.6 = -8.6 kJ/mol

CCc1ccc2nc(C3CC3)[nH]c2c1 + chloromethane (CCl) → methylcyclopropane (CC1CC1) + CCc1ccc2nc(Cl)[nH]c2c1; broken C-C in CCc1ccc2nc(C3CC3)[nH]c2c1 500.3, C-Cl in chloromethane (CCl) 349.7; formed C-C in methylcyclopropane (CC1CC1) 412.3, C-Cl in CCc1ccc2nc(Cl)[nH]c2c1 412.8; ΔH 850.0 - 825.1 = 24.9 kJ/mol